**Calculated tautomers (gas phase, 298.15 K, ±1.5 to 4 kJ/mol)**

tautomer A,tautomer B,ΔH (A to B) (kJ/mol),ΔG (A to B) (kJ/mol),B at equilibrium (%)
O=CC1CCN(C=O)C(=O)C1,O=CN1CCC(=CO)CC1=O,28,29,<1
O=CC1CCN(C=O)C(=O)C1,O=CC1C=C(O)N(C=O)CC1,57,60,<1
O=CC1CCN(C=O)C(=O)C1,O=CN1CCC(=CO)C=C1O,72,76,<1
CC(=O)CC(=O)c1cccc(CO)c1,C=C(O)CC(=O)c1cccc(CO)c1,47,50,<1
CC(=O)CC(=O)c1cccc(CO)c1,C=C(O)C=C(O)c1cccc(CO)c1,65,68,<1
CC(=O)CC(=O)c1cccc(CO)c1,CC(O)=CC(=O)c1cccc(CO)c1,-14,-10,99
CC(=O)CC(=O)c1cccc(CO)c1,CC(=O)C=C(O)c1cccc(CO)c1,-12,-11,99
CP(C)(=O)c1cccc(S)c1,CP(C)(=O)C1=CC=CC(=S)C1,103,103,<1
CC(NS(=O)(=O)C1CCCCC1)c1nn[nH]n1,CC(NS(=O)(=O)C1CCCCC1)c1nnn[nH]1,-4,-2,69
CC(=O)Oc1cccc(NCc2ccccc2)c1,C=C(O)Oc1cccc(NCc2ccccc2)c1,101,104,<1
C=Cc1ccc2[nH]c(C(=O)OC3CCCN3)nc2c1C(F)(F)F,C=Cc1ccc2c(c1C(F)(F)F)=NC(C(=O)OC1CCCN1)N=2,145,143,<1
C=Cc1ccc2[nH]c(C(=O)OC3CCCN3)nc2c1C(F)(F)F,C=Cc1ccc2nc(C(=O)OC3CCCN3)[nH]c2c1C(F)(F)F,-15,-15,>99
C=Cc1ccc2[nH]c(C(=O)OC3CCCN3)nc2c1C(F)(F)F,CC=c1ccc2c(c1C(F)(F)F)N=C(C(=O)OC1CCCN1)N=2,124,119,<1
NC(=O)COC(=O)CF,NC(O)=COC(=O)CF,102,103,<1
NC(=O)COC(=O)CF,N=C(O)COC(=O)CF,52,53,<1
NC(=O)COC(=O)CF,NC(=O)COC(O)=CF,109,111,<1
NC(=O)COC(=O)CF,N=C(O)COC(O)=CF,163,166,<1
COCC(=O)OC(c1ncno1)C(C)C,COC=C(O)OC(c1ncno1)C(C)C,99,97,<1
ON=CC1CCCC1S,O=NCC1CCCC1S,63,61,<1
C=CCC=NCC(N)=O,C=CCC=NC=C(N)O,66,68,<1
C=CCC=NCC(N)=O,C=CCC=NCC(=N)O,52,54,<1
C=CC1CC(SC)OC1=O,C=CC1=C(O)OC(SC)C1,74,72,<1
CNC(=O)CCCO,CNC(O)=CCCO,96,100,<1